Computed enthalpies of isomers (isolated molecules, 298.15 K)

**C12H18FN3O2 (±1.2 kJ/mol)**

isomer: enthalpy above the lowest of these (kJ/mol)
O[C@@H](c1conc1F)[C@]12NCCCC[C@H]1CCN2: 0
O[C@@H](c1conc1F)[C@@]12NCCCC[C@@H]1CCN2: 2
O[C@@H](c1conc1F)[C@@]12NCCCC[C@H]1CCN2: 13
O[C@@H](c1conc1F)[C@]12NCCCC[C@@H]1CCN2: 17

**C15H24N4O2S2 (±1.4 kJ/mol)**

Nc1cccnc1SC[C@@H]1NC[C@H]1S(=O)(=O)[C@@H]1CCCCCN1: 0
Nc1cccnc1SC[C@@H]1NC[C@H]1S(=O)(=O)[C@H]1CCCCCN1: 10
Nc1cccnc1SC[C@@H]1NC[C@@H]1S(=O)(=O)[C@H]1CCCCCN1: 24
Nc1cccnc1SC[C@@H]1NC[C@@H]1S(=O)(=O)[C@@H]1CCCCCN1: 30

**C9H15O2P (±0.9 kJ/mol)**

C=CCCOC(=O)/C=C/P(C)C: 0
C=CCCOC(=O)/C=C\P(C)C: 5

**C13H13F (±3 kJ/mol)**

FC/C=C/C=C/C=C/c1ccccc1: 0
Fc1ccc(CC=C=CC2CC2)cc1: 114

**C17H30N4O2 (±1.4 kJ/mol)**

C[C@@H]1C[C@H](NC(=O)C2CCCC2)[C@H]2CNCCN(C(N)=O)[C@@H]2C1: 0
C[C@H]1C[C@@H]2[C@@H](CNCCN2C(N)=O)[C@H](NC(=O)C2CCCC2)C1: 18
C[C@@H]1C[C@H](NC(=O)C2CCCC2)[C@@H]2CNCCN(C(N)=O)[C@@H]2C1: 21
C[C@@H]1C[C@@H]2[C@@H](CNCCN2C(N)=O)[C@H](NC(=O)C2CCCC2)C1: 27

**C11H12N2O2 (±1 kJ/mol)**

O=[N+]([O-])[C@@H]1CCC=C[C@H]1c1ccncc1: 0
O=[N+]([O-])[C@@H]1CCC=C[C@@H]1c1ccncc1: 4

**C17H22 (±1.1 kJ/mol)**

C=C[C@@H](Cc1ccccc1)C[C@H](C=C)C(=C)C: 0
C=C[C@@H](Cc1ccccc1)C[C@@H](C=C)C(=C)C: 2

**C10H15N3O2 (±3 kJ/mol)**

O=C(Nc1c[nH]c(CO)n1)C1CCCC1: 0
CC(=O)Nc1cc(N(C)C)cc(CO)n1: 13
O=C(Nc1c[nH]cn1)[C@@H]1CCCCOC1: 44
CCOc1cc(C(C)=O)nc(N)c1NC: 48
CC(=O)Oc1cc(N(C)C)cc(CN)n1: 48
N[C@@]1(O)CNc2cccc(NCCO)c21: 55
CC(C)COC(=O)c1ccnc(NN)c1: 87
CNc1ncncc1CO[C@@H]1CCOC1: 129
C[C@@H](c1cnnc(O)n1)[C@H]1CCCCO1: 132
COc1ccc(NC(=O)NN(C)C)cc1: 133
CC(=O)c1nccc(NOC(C)(C)C)n1: 181
O=C(Nc1cnon1)C1CCCCCC1: 226